## Calculated enthalpies of isomers of C9H14N2O2 (isolated molecules, 298.15 K, from a machine-learned potential, ±0.2 kcal/mol)

isomer,ΔH relative to the lowest isomer listed (kcal/mol)
NC[C@H]1C(=O)NC(=O)[C@@H]1C1CCC1,0.0
NC[C@H]1C(=O)NC(=O)[C@H]1C1CCC1,2.3